Isomers, calculated (gas phase, 298.15 K, ±0.012 eV):

**C15H21N3O2S**

{"isomer": "COC(=O)c1ccnc(N[C@@]23CCCS[C@@H]2CNCC3)c1", "relative_enthalpy_ev": 0.073}
{"isomer": "COC(=O)c1ccnc(N[C@@]23CCCS[C@H]2CNCC3)c1", "relative_enthalpy_ev": 0.000}

**C11H21ClOSi**

{"isomer": "C[Si](C)(C)[C@@]12CCC[C@H]1COC[C@@H]2Cl", "relative_enthalpy_ev": 0.263}
{"isomer": "C[Si](C)(C)[C@@]12CCC[C@H]1COC[C@H]2Cl", "relative_enthalpy_ev": 0.245}
{"isomer": "C[Si](C)(C)[C@@]12CCC[C@@H]1COC[C@H]2Cl", "relative_enthalpy_ev": 0.060}
{"isomer": "C[Si](C)(C)[C@@]12CCC[C@@H]1COC[C@@H]2Cl", "relative_enthalpy_ev": 0.000}